Molecules heated until they break, 1.5 ps at each temperature, calculated:

SMILES,first breaks at (K),bonds broken,pieces
O=C(O)c1cc(C(=O)O)c2c(C(=O)O)c(C(=O)O)cc(C(=O)O)c2c1,4000,C–O,C15H7O9 and HO
Brc1ccc2c(Br)cc(Br)cc2c1,none up to 4000,none,C10H5Br3
N[SiH]1O[SiH2]O[SiH]([SiH2][SiH3])O1,4000,2 Si–H and 2 Si–Si,"Si3H5NO3, H3Si, H2Si and H"
C=CN=NNc1ccc(PCl)cc1,3200,N–N,C6H6ClNP and C2H3N2
CC(C)(SSSP)C1CC(C(C)(C)SSSP)C1C(C)(C)SSSP,2500,"C–C, 2 C–S and S–S","C13H25PS3, PH2S3, PH2S and S2"
NC12C3C4C5C3C1C5(N)C42,none up to 4000,none,C8H10N2
O=C(c1ccccc1)C1CC(N[SiH3])C1N=NBr,1800,Br–N and C–N,C11H14BrNOSi and N2
CO/N=N/C(F)(F)CC1C(C)C(C(=O)Cl)C1PPNC1CC1,2500,C–N and N–O,"C11H17ClF2NOP2, CH3O and N2"

---

| SMILES | first breaks at (K) | bonds broken | pieces |
| --- | --- | --- | --- |
| CONN[SiH2]N1BN(OPC2CCCCC2)B(C#N)NB1NO | 2500 | N–H and N–O | C7H19B3N7O2PSi, CH3O and H |
| CNC(=O)BOC(=O)[PH]1=N[PH]([SiH3])=N[PH]([SiH2]ONN=[N+]=[N-])=N1 | 1800 | N=N, N–H, N–O and P–Si | C3H12BN4O3P3Si, SiH2O and 2 N2 |
| N#CC12C3C4C5C3(N)C1C5(OOC(=O)O)C42C12CC3CC(CC(C3)C1)C2 | 1800 | 3 C–C and O–O | C19H21N2O and CHO3 |
| BN=NC(N=NB)N=NB | 1800 | B–N and C–N | CH7B3N4 and N2 |